Calculated conformers (isolated molecules, atoms numbered as in the SMILES, hydrogens last, from a machine-learned potential, ±0.1 kcal/mol)

C1C[C@@H]2[C@H]3CC[C@@H]3SC[C@@H]2S1:

{"conformer": "1", "shape": "differs in other angles", "delta_e_kcal_per_mol": 0.00}
{"conformer": "2", "shape": "C2 on C3 equatorial; C5 on C4 equatorial; C6 on C7 equatorial; S11 on C10 axial", "delta_e_kcal_per_mol": 0.67}
{"conformer": "3", "shape": "differs in other angles", "delta_e_kcal_per_mol": 1.97}

C1C[C@@H]2[C@@H](N1)N[C@@H]1CCN[C@H]21:

{"conformer": "1", "shape": "differs in other angles", "delta_e_kcal_per_mol": 0.00}
{"conformer": "2", "shape": "differs in other angles", "delta_e_kcal_per_mol": 0.27}
{"conformer": "3", "shape": "differs in other angles", "delta_e_kcal_per_mol": 0.68}
{"conformer": "4", "shape": "differs in other angles", "delta_e_kcal_per_mol": 1.84}
{"conformer": "5", "shape": "differs in other angles", "delta_e_kcal_per_mol": 2.69}